# Computed proton affinities (isolated molecules, 298.15 K, machine-learned potential, ±0.5 kcal/mol)

## C=CCC(N)CC1CC1

ion formed	atom	proton affinity (kcal/mol)
C=CCC([NH3+])CC1CC1	N	228.2

## C=CCC(N)CCC

ion formed	atom	proton affinity (kcal/mol)
C=CCC([NH3+])CCC	N	225.6

## C=CCC(N)CF

ion formed	atom	proton affinity (kcal/mol)
C=CCC([NH3+])CF	N	219.6

## C=CCC(N)CS

ion formed	atom	proton affinity (kcal/mol)
C=CCC([NH3+])CS	N	222.3

## C=CCC(N)CSC

ion formed	atom	proton affinity (kcal/mol)
C=CCC([NH3+])CSC	N	226.9
C=CCC(N)C[SH+]C	S	208.0

## C=CCC(N)[N+](=O)[O-]

ion formed	atom	proton affinity (kcal/mol)
C=CCC([NH3+])[N+](=O)[O-]	N	203.1

## C=CCCC(N)C#N

ion formed	atom	proton affinity (kcal/mol)
C=CCCC([NH3+])C#N	N	208.8
C=CCCC(N)C#[NH+]	N	192.1

## C=CCCC(N)SC

ion formed	atom	proton affinity (kcal/mol)
C=CCCC([NH3+])SC	N	220.9